## Tautomers, calculated (isolated molecules, 298.15 K, ±0.5 kcal/mol)

tautomer A                    tautomer B                    ΔH (A to B) (kcal/mol)  ΔG (A to B) (kcal/mol)  B at equilibrium (%)
CC(=O)c1ncccc1S               CC(=O)C1N=CC=CC1=S            29.8                    29.0                    <1
CC(=O)c1ncccc1S               C=C(O)c1ncccc1S               11.9                    12.4                    <1
CC(=O)c1ncccc1S               C=C(O)C1=NC=CCC1=S            38.7                    39.0                    <1
CC(=O)c1ncccc1S               CC(=O)C1=NC=CCC1=S            33.0                    32.1                    <1
O=CC1CCCNC1                   OC=C1CCCNC1                   9.1                     9.1                     <1
CN(CC(C)(C)C)C(=O)CCc1ccccc1  CN(CC(C)(C)C)C(O)=CCc1ccccc1  25.6                    25.2                    <1